Computed bonds broken and formed (isolated molecules, 298.15 K, bond dissociation enthalpies in kJ/mol, from a machine-learned potential, ±2 kJ/mol):

COCC(C)CC(C)=O + methane (C) → CCC(C)COC + acetaldehyde (CC=O)
Broken: C-C in COCC(C)CC(C)=O 353, C-H in methane (C) 438
Formed: C-C in CCC(C)COC 372, C-H in acetaldehyde (CC=O) 373
ΔH = 791 - 745 = 46 kJ/mol